Enthalpies of homolysis, calculated (isolated molecules, 298.15 K, machine-learned potential, ±0.5 kcal/mol):

CSC(=O)CC1CCC1:

| bond | radicals formed | enthalpy of homolysis (kcal/mol) |
| --- | --- | --- |
| C-H | CSC(=O)CC1[CH]CC1 + hydrogen atom ([H]) | 100.4 |
| C-H | CSC(=O)CC1C[CH]C1 + hydrogen atom ([H]) | 100.2 |
| C-H | CSC(=O)C[C]1CCC1 + hydrogen atom ([H]) | 97.9 |
| C-H | [CH2]SC(=O)CC1CCC1 + hydrogen atom ([H]) | 95.5 |
| C-H | CSC(=O)[CH]C1CCC1 + hydrogen atom ([H]) | 92.3 |
| C-C | [CH2]C(=O)SC + [CH]1CCC1 | 85.9 |
| C-C | CS[C]=O + [CH2]C1CCC1 | 82.4 |
| C-S | methyl radical ([CH3]) + O=C([S])CC1CCC1 | 77.6 |
| C-S | C[S] + O=[C]CC1CCC1 | 75.1 |

CSC(=O)CCC(=O)O:

| bond | radicals formed | enthalpy of homolysis (kcal/mol) |
| --- | --- | --- |
| O-H | CSC(=O)CCC([O])=O + hydrogen atom ([H]) | 110.5 |
| C-O | CSC(=O)CC[C]=O + hydroxyl radical ([OH]) | 110.1 |
| C-H | [CH2]SC(=O)CCC(=O)O + hydrogen atom ([H]) | 95.8 |
| C-H | CSC(=O)C[CH]C(=O)O + hydrogen atom ([H]) | 95.6 |
| C-H | CSC(=O)[CH]CC(=O)O + hydrogen atom ([H]) | 94.2 |
| C-C | [CH2]CC(=O)SC + O=[C]O | 93.8 |
| C-C | CS[C]=O + [CH2]CC(=O)O | 83.6 |
| C-C | [CH2]C(=O)SC + [CH2]C(=O)O | 81.9 |
| C-S | methyl radical ([CH3]) + O=C(O)CCC(=O)[S] | 77.9 |
| C-S | C[S] + O=[C]CCC(=O)O | 75.9 |

CSC(=O)CCC(C)=O:

| bond | radicals formed | enthalpy of homolysis (kcal/mol) |
| --- | --- | --- |
| C-H | [CH2]C(=O)CCC(=O)SC + hydrogen atom ([H]) | 96.7 |
| C-H | [CH2]SC(=O)CCC(C)=O + hydrogen atom ([H]) | 95.7 |
| C-H | CSC(=O)[CH]CC(C)=O + hydrogen atom ([H]) | 93.8 |
| C-H | CSC(=O)C[CH]C(C)=O + hydrogen atom ([H]) | 93.6 |
| C-C | CSC(=O)CC[C]=O + methyl radical ([CH3]) | 85.8 |
| C-C | [CH2]CC(=O)SC + acetyl radical (C[C]=O) | 85.2 |
| C-C | CS[C]=O + [CH2]CC(C)=O | 84.2 |
| C-C | [CH2]C(=O)SC + [CH2]C(C)=O | 80.6 |
| C-S | methyl radical ([CH3]) + CC(=O)CCC(=O)[S] | 77.7 |
| C-S | C[S] + CC(=O)CC[C]=O | 75.8 |

CSC(=O)CN:

| bond | radicals formed | enthalpy of homolysis (kcal/mol) |
| --- | --- | --- |
| N-H | CSC(=O)C[NH] + hydrogen atom ([H]) | 100.7 |
| C-H | [CH2]SC(=O)CN + hydrogen atom ([H]) | 95.7 |
| C-N | [CH2]C(=O)SC + amino radical ([NH2]) | 80.9 |
| C-H | CSC(=O)[CH]N + hydrogen atom ([H]) | 78.3 |
| C-S | methyl radical ([CH3]) + NCC(=O)[S] | 76.3 |
| C-C | CS[C]=O + [CH2]N | 75.9 |
| C-S | C[S] + NC[C]=O | 74.4 |